Calculated positions (Å) and forces (kcal/mol/Å, ±0.2), one bond to hydrogen stretched or pressed. Atoms in the order of the SMILES, hydrogens last

molecule	bond	relaxed length (Å)	length (Å)	force on H, away from its neighbour (kcal/mol/Å)	energy above the relaxed shape (kcal/mol)
COC(=O)c1cccc(CP(C)C)c1	C12–H25	1.091	1.200	-60.3	3.7
CC(=O)N/C=C/C=C\C(C)(C)C	C1–H15	1.085	1.193	-62.6	3.7

COC(=O)c1cccc(CP(C)C)c1

29
positions, forces
C 1.764 2.115 4.087 0.6 -0.4 -0.2
O 0.872 2.016 2.973 -0.2 -0.3 -0.4
C 1.315 1.227 1.981 0.5 0.1 0.1
O 2.372 0.646 2.024 -0.4 0.2 -0.2
C 0.364 1.157 0.841 -0.1 0.3 0.0
C -0.864 1.818 0.859 0.1 -0.1 0.1
C -1.703 1.717 -0.243 0.4 -0.2 0.6
C -1.323 0.962 -1.347 -0.4 0.1 -0.3
C -0.096 0.293 -1.377 -0.7 -0.1 -0.5
C 0.291 -0.549 -2.552 0.7 0.6 -0.5
P -0.191 -2.348 -2.498 -0.2 0.5 2.6
C 0.483 -2.848 -0.866 -18.1 32.7 39.3
C -1.966 -2.227 -2.049 -0.5 -0.5 -0.9
C 0.740 0.404 -0.269 0.9 -0.1 0.4
H 1.279 2.783 4.789 -0.2 0.3 0.4
H 1.924 1.137 4.532 -0.1 0.2 -0.1
H 2.721 2.520 3.768 -0.1 0.0 0.1
H -1.148 2.401 1.722 0.0 0.0 -0.2
H -2.655 2.229 -0.242 -0.3 0.1 -0.2
H -1.984 0.895 -2.202 0.2 0.0 0.1
H 1.375 -0.537 -2.688 -0.4 -0.1 0.0
H -0.146 -0.151 -3.469 0.0 -0.1 0.3
H 0.171 -3.873 -0.669 -0.9 0.7 1.7
H 1.573 -2.831 -0.894 -0.5 1.3 1.7
H 0.103 -2.146 0.030 19.5 -35.8 -44.5
H -2.133 -1.637 -1.147 0.3 0.1 0.3
H -2.347 -3.235 -1.887 0.2 0.2 0.1
H -2.530 -1.788 -2.872 0.1 0.0 -0.1
H 1.704 -0.088 -0.254 -0.5 0.3 0.0

CC(=O)N/C=C/C=C\C(C)(C)C

29
positions, forces
C 1.034 -2.397 4.679 -17.6 6.8 53.2
C 1.099 -1.037 4.033 -0.8 0.5 2.1
O 1.522 -0.056 4.608 0.4 0.4 -0.3
N 0.667 -0.993 2.729 0.0 -0.5 0.5
C 0.694 0.171 1.969 0.3 -0.4 1.2
C 0.283 0.240 0.695 -0.4 -0.3 -1.3
C 0.335 1.487 -0.045 0.2 0.1 0.1
C -0.035 1.723 -1.316 -0.4 -0.5 -0.6
C -0.612 0.760 -2.337 0.3 0.5 0.1
C -0.870 1.536 -3.630 0.2 0.1 0.5
C -1.946 0.178 -1.859 -0.1 -0.5 -1.0
C 0.376 -0.369 -2.649 -0.2 0.1 -0.4
H 0.366 -3.082 4.160 -0.9 -0.1 1.7
H 2.035 -2.824 4.689 0.3 -0.1 2.2
H 0.677 -2.266 5.810 18.7 -6.9 -59.3
H 0.320 -1.837 2.310 -0.1 0.0 -0.3
H 1.080 1.024 2.508 0.1 0.1 0.1
H -0.093 -0.653 0.212 0.1 0.3 0.3
H 0.729 2.328 0.515 0.0 0.2 0.2
H 0.096 2.741 -1.666 0.0 0.0 0.0
H 0.055 1.970 -4.012 -0.1 -0.1 0.0
H -1.281 0.878 -4.395 -0.1 0.0 -0.2
H -1.580 2.347 -3.459 0.0 0.0 0.0
H -2.370 -0.467 -2.632 0.2 0.3 0.5
H -1.835 -0.412 -0.951 0.1 -0.1 0.4
H -2.658 0.976 -1.652 -0.2 0.2 0.1
H 0.601 -0.972 -1.771 0.0 -0.1 0.1
H -0.038 -1.026 -3.417 0.2 0.1 0.2
H 1.316 0.040 -3.020 -0.1 -0.1 0.0